A relaxed molecule: calculated positions (Å); atoms in no particular order

H1: at (-0.947, 4.262, 2.231)
H2: at (-0.694, -1.611, 1.972)
C3: at (0.845, -2.146, -0.994)
C4: at (-0.151, -3.532, 1.205)
H5: at (1.388, -4.068, -1.771)
H6: at (-0.537, -4.076, 2.055)
N7: at (0.599, -6.811, 0.225)
C8: at (-0.238, -2.149, 1.152)
C9: at (-1.742, 3.979, 1.547)
O10: at (-1.540, 4.127, -0.847)
C11: at (0.653, 0.865, -0.846)
C12: at (0.528, -5.655, 0.190)
C13: at (0.438, -4.226, 0.149)
H14: at (-2.468, 4.778, 1.455)
C15: at (0.937, -3.525, -0.954)
C16: at (-1.170, 3.673, 0.196)
H17: at (1.228, -1.623, -1.859)
H18: at (0.909, 4.200, -1.660)
H19: at (-0.400, 0.452, 0.906)
H20: at (1.221, 0.493, -1.690)
C21: at (1.031, 3.131, -1.716)
O22: at (-0.155, 2.767, 0.329)
C23: at (0.516, 2.308, -0.799)
H24: at (1.569, 2.710, -2.551)
H25: at (-2.222, 3.087, 1.944)
C26: at (0.141, 0.026, 0.070)
C27: at (0.258, -1.430, 0.059)

SMILES: C=C(/C=C/c1ccc(C#N)cc1)OC(C)=O